## Heats of reaction (computed, isolated molecules, 298.15 K, machine-learned potential, ±0.03 eV)

reaction	reaction enthalpy (eV)
COC(=O)c1cccc(C(C)C)c1C(C)C + chlorine, ClCl ⇌ CC(C)c1cccc(C(=O)OCCl)c1C(C)C + hydrogen chloride, Cl	-1.236
CN(C)CC(O)(C#N)c1ccc(Cl)cc1 + nitric acid, O[N+](=O)[O-] ⇌ CN(C)CC(O)(C#N)c1ccc(Cl)c([N+](=O)[O-])c1 + water, O	-0.990
C=CC(=O)C=O + water, O ⇌ O=CC(=O)CCO	-0.428
O=C(C=CCc1ccccc1)CC1CC1 + hydroxylamine, NO ⇌ ON=C(C=CCc1ccccc1)CC1CC1 + water, O	-0.510
NCC1CC(=O)N([N+](=O)[O-])C1 + chlorine, ClCl ⇌ NCC1CC(=O)N([N+](=O)[O-])C1Cl + hydrogen chloride, Cl	-1.300
CC(=O)c1ccc(C)s1 + hydrogen, [H][H] ⇌ Cc1ccc(C(C)O)s1	-0.455